## Calculated bond dissociation enthalpies (isolated molecules, 298.15 K, some bonds left out, ±2 kJ/mol)

### O=C1OC(Cl)CC1F

{"bond": "C-Cl", "radicals_formed": "O=C1O[CH]CC1F + [Cl]", "bond_dissociation_enthalpy_kj_per_mol": 347}
{"bond": "C-H", "radicals_formed": "O=C1OC(Cl)C[C]1F + [H]", "bond_dissociation_enthalpy_kj_per_mol": 393}
{"bond": "C-H", "radicals_formed": "O=C1O[C](Cl)CC1F + [H]", "bond_dissociation_enthalpy_kj_per_mol": 410}
{"bond": "C-H", "radicals_formed": "O=C1OC(Cl)[CH]C1F + [H]", "bond_dissociation_enthalpy_kj_per_mol": 423}
{"bond": "C-F", "radicals_formed": "O=C1[CH]CC(Cl)O1 + [F]", "bond_dissociation_enthalpy_kj_per_mol": 431}

### c1ccc(-c2cnccn2)cc1

{"bond": "C-H", "radicals_formed": "[c]1nccnc1-c1ccccc1 + [H]", "bond_dissociation_enthalpy_kj_per_mol": 441}
{"bond": "C-H", "radicals_formed": "[c]1cncc(-c2ccccc2)n1 + [H]", "bond_dissociation_enthalpy_kj_per_mol": 448}
{"bond": "C-H", "radicals_formed": "[c]1cnc(-c2ccccc2)cn1 + [H]", "bond_dissociation_enthalpy_kj_per_mol": 452}
{"bond": "C-H", "radicals_formed": "[c]1cccc(-c2cnccn2)c1 + [H]", "bond_dissociation_enthalpy_kj_per_mol": 471}
{"bond": "C-H", "radicals_formed": "[c]1ccc(-c2cnccn2)cc1 + [H]", "bond_dissociation_enthalpy_kj_per_mol": 473}
{"bond": "C-H", "radicals_formed": "[c]1ccccc1-c1cnccn1 + [H]", "bond_dissociation_enthalpy_kj_per_mol": 478}
{"bond": "C-C", "radicals_formed": "[c]1ccccc1 + [c]1cnccn1", "bond_dissociation_enthalpy_kj_per_mol": 478}

### CN1CCOC(CN)C1

{"bond": "C-N", "radicals_formed": "[CH3] + NCC1C[N]CCO1", "bond_dissociation_enthalpy_kj_per_mol": 336}
{"bond": "C-C", "radicals_formed": "CN1C[CH]OCC1 + [CH2]N", "bond_dissociation_enthalpy_kj_per_mol": 345}
{"bond": "C-N", "radicals_formed": "[CH2]C1CN(C)CCO1 + [NH2]", "bond_dissociation_enthalpy_kj_per_mol": 365}
{"bond": "C-H", "radicals_formed": "CN1CCOC([CH]N)C1 + [H]", "bond_dissociation_enthalpy_kj_per_mol": 385}
{"bond": "C-H", "radicals_formed": "CN1[CH]C(CN)OCC1 + [H]", "bond_dissociation_enthalpy_kj_per_mol": 388}
{"bond": "C-H", "radicals_formed": "CN1[CH]COC(CN)C1 + [H]", "bond_dissociation_enthalpy_kj_per_mol": 389}
{"bond": "C-H", "radicals_formed": "[CH2]N1CCOC(CN)C1 + [H]", "bond_dissociation_enthalpy_kj_per_mol": 390}
{"bond": "C-H", "radicals_formed": "CN1CCO[C](CN)C1 + [H]", "bond_dissociation_enthalpy_kj_per_mol": 404}
{"bond": "C-H", "radicals_formed": "CN1C[CH]OC(CN)C1 + [H]", "bond_dissociation_enthalpy_kj_per_mol": 419}
{"bond": "N-H", "radicals_formed": "CN1CCOC(C[NH])C1 + [H]", "bond_dissociation_enthalpy_kj_per_mol": 420}

### COC(=O)CNC(=O)C(N)F

{"bond": "C-H", "radicals_formed": "COC(=O)[CH]NC(=O)C(N)F + [H]", "bond_dissociation_enthalpy_kj_per_mol": 355}
{"bond": "C-C", "radicals_formed": "COC(=O)CN[C]=O + N[CH]F", "bond_dissociation_enthalpy_kj_per_mol": 360}
{"bond": "C-C", "radicals_formed": "CO[C]=O + [CH2]NC(=O)C(N)F", "bond_dissociation_enthalpy_kj_per_mol": 363}
{"bond": "C-N", "radicals_formed": "COC(=O)CNC(=O)[CH]F + [NH2]", "bond_dissociation_enthalpy_kj_per_mol": 369}
{"bond": "C-H", "radicals_formed": "COC(=O)CNC(=O)[C](N)F + [H]", "bond_dissociation_enthalpy_kj_per_mol": 369}
{"bond": "C-O", "radicals_formed": "[CH3] + NC(F)C(=O)NCC([O])=O", "bond_dissociation_enthalpy_kj_per_mol": 375}
{"bond": "C-N", "radicals_formed": "[CH2]C(=O)OC + [NH]C(=O)C(N)F", "bond_dissociation_enthalpy_kj_per_mol": 392}
{"bond": "C-N", "radicals_formed": "COC(=O)C[NH] + NC(F)[C]=O", "bond_dissociation_enthalpy_kj_per_mol": 414}
{"bond": "C-H", "radicals_formed": "[CH2]OC(=O)CNC(=O)C(N)F + [H]", "bond_dissociation_enthalpy_kj_per_mol": 418}
{"bond": "C-O", "radicals_formed": "C[O] + NC(F)C(=O)NC[C]=O", "bond_dissociation_enthalpy_kj_per_mol": 425}
{"bond": "N-H", "radicals_formed": "COC(=O)CNC(=O)C([NH])F + [H]", "bond_dissociation_enthalpy_kj_per_mol": 430}
{"bond": "C-F", "radicals_formed": "COC(=O)CNC(=O)[CH]N + [F]", "bond_dissociation_enthalpy_kj_per_mol": 435}
{"bond": "N-H", "radicals_formed": "COC(=O)C[N]C(=O)C(N)F + [H]", "bond_dissociation_enthalpy_kj_per_mol": 461}

### CC(=O)NCNS(=O)(=O)CO

{"bond": "C-S", "radicals_formed": "CC(=O)NCN[S](=O)=O + [CH2]O", "bond_dissociation_enthalpy_kj_per_mol": 301}
{"bond": "N-S", "radicals_formed": "CC(=O)NC[NH] + O=[S](=O)CO", "bond_dissociation_enthalpy_kj_per_mol": 325}
{"bond": "C-N", "radicals_formed": "[CH2]NC(C)=O + [NH]S(=O)(=O)CO", "bond_dissociation_enthalpy_kj_per_mol": 372}
{"bond": "C-C", "radicals_formed": "[CH3] + O=[C]NCNS(=O)(=O)CO", "bond_dissociation_enthalpy_kj_per_mol": 377}
{"bond": "C-H", "radicals_formed": "CC(=O)N[CH]NS(=O)(=O)CO + [H]", "bond_dissociation_enthalpy_kj_per_mol": 395}
{"bond": "C-H", "radicals_formed": "CC(=O)NCNS(=O)(=O)[CH]O + [H]", "bond_dissociation_enthalpy_kj_per_mol": 397}
{"bond": "C-N", "radicals_formed": "CC([NH])=O + [CH2]NS(=O)(=O)CO", "bond_dissociation_enthalpy_kj_per_mol": 401}
{"bond": "C-O", "radicals_formed": "[CH2]S(=O)(=O)NCNC(C)=O + [OH]", "bond_dissociation_enthalpy_kj_per_mol": 404}
{"bond": "C-H", "radicals_formed": "[CH2]C(=O)NCNS(=O)(=O)CO + [H]", "bond_dissociation_enthalpy_kj_per_mol": 411}
{"bond": "C-N", "radicals_formed": "C[C]=O + [NH]CNS(=O)(=O)CO", "bond_dissociation_enthalpy_kj_per_mol": 412}
{"bond": "N-H", "radicals_formed": "CC(=O)NC[N]S(=O)(=O)CO + [H]", "bond_dissociation_enthalpy_kj_per_mol": 453}
{"bond": "O-H", "radicals_formed": "CC(=O)NCNS(=O)(=O)C[O] + [H]", "bond_dissociation_enthalpy_kj_per_mol": 454}
{"bond": "N-H", "radicals_formed": "CC(=O)[N]CNS(=O)(=O)CO + [H]", "bond_dissociation_enthalpy_kj_per_mol": 460}

### O=C1C=CCC(c2ccc(F)cc2)C1

{"bond": "C-H", "radicals_formed": "O=C1C=C[CH]C(c2ccc(F)cc2)C1 + [H]", "bond_dissociation_enthalpy_kj_per_mol": 347}
{"bond": "C-H", "radicals_formed": "O=C1C=CC[C](c2ccc(F)cc2)C1 + [H]", "bond_dissociation_enthalpy_kj_per_mol": 368}
{"bond": "C-H", "radicals_formed": "O=C1[CH]C(c2ccc(F)cc2)CC=C1 + [H]", "bond_dissociation_enthalpy_kj_per_mol": 389}
{"bond": "C-C", "radicals_formed": "O=C1C=CC[CH]C1 + Fc1cc[c]cc1", "bond_dissociation_enthalpy_kj_per_mol": 426}
{"bond": "C-H", "radicals_formed": "O=C1C=[C]CC(c2ccc(F)cc2)C1 + [H]", "bond_dissociation_enthalpy_kj_per_mol": 453}
{"bond": "C-H", "radicals_formed": "O=C1C=CCC(c2[c]cc(F)cc2)C1 + [H]", "bond_dissociation_enthalpy_kj_per_mol": 469}
{"bond": "C-H", "radicals_formed": "O=C1[C]=CCC(c2ccc(F)cc2)C1 + [H]", "bond_dissociation_enthalpy_kj_per_mol": 473}
{"bond": "C-H", "radicals_formed": "O=C1C=CCC(c2c[c]c(F)cc2)C1 + [H]", "bond_dissociation_enthalpy_kj_per_mol": 482}
{"bond": "C-F", "radicals_formed": "O=C1C=CCC(c2cc[c]cc2)C1 + [F]", "bond_dissociation_enthalpy_kj_per_mol": 530}

### CCC1CC1=O

{"bond": "C-C", "radicals_formed": "[CH3] + [CH2]C1CC1=O", "bond_dissociation_enthalpy_kj_per_mol": 363}
{"bond": "C-H", "radicals_formed": "C[CH]C1CC1=O + [H]", "bond_dissociation_enthalpy_kj_per_mol": 403}
{"bond": "C-H", "radicals_formed": "CC[C]1CC1=O + [H]", "bond_dissociation_enthalpy_kj_per_mol": 403}
{"bond": "C-H", "radicals_formed": "[CH2]CC1CC1=O + [H]", "bond_dissociation_enthalpy_kj_per_mol": 426}